## Conformers (calculated, gas phase, atoms numbered as in the SMILES, hydrogens last, ±0.1 kcal/mol)

### NC(=O)c1cc(F)nc(Oc2nnn(/C=N\O)c2/C=N\O)c1Br

conformer,shape,relative energy (kcal/mol)
1,H24-N1-C2-O3 9°; N1-C2-C4-C5 -143°; N8-C9-O10-C11 10°; C9-O10-C11-N12 -127°; N13-N14-C15-N16 -138°,0.00
2,H24-N1-C2-O3 8°; N1-C2-C4-C5 -137°; N8-C9-O10-C11 7°; C9-O10-C11-N12 118°; N13-N14-C15-N16 3°; hydrogen bond O17-H···N13 1.79 Å,0.57
3,H24-N1-C2-O3 9°; N1-C2-C4-C5 -139°; N8-C9-O10-C11 -11°; C9-O10-C11-N12 -117°; N13-N14-C15-N16 -3°; hydrogen bond O17-H···N13 1.79 Å,0.71
4,H24-N1-C2-O3 -8°; N1-C2-C4-C5 134°; N8-C9-O10-C11 -98°; C9-O10-C11-N12 -2°; N13-N14-C15-N16 5°; hydrogen bond O17-H···N13 1.79 Å,3.15

### CC(=O)COC(=O)OCP(C)C

conformer,shape,relative energy (kcal/mol)
1,C1-C2-C4-O5 5°; C2-C4-O5-C6 -85°; C4-O5-C6-O7 5°; O5-C6-O8-C9 -179°; C6-O8-C9-P10 106°,0.00
2,C1-C2-C4-O5 -8°; C2-C4-O5-C6 -78°; C4-O5-C6-O7 1°; O5-C6-O8-C9 177°; C6-O8-C9-P10 -100°,0.08
3,C1-C2-C4-O5 -15°; C2-C4-O5-C6 172°; C4-O5-C6-O7 -2°; O5-C6-O8-C9 -180°; C6-O8-C9-P10 171°,1.26
4,C1-C2-C4-O5 174°; C2-C4-O5-C6 -71°; C4-O5-C6-O7 -7°; O5-C6-O8-C9 -179°; C6-O8-C9-P10 -177°,1.59
5,C1-C2-C4-O5 -175°; C2-C4-O5-C6 71°; C4-O5-C6-O7 7°; O5-C6-O8-C9 -180°; C6-O8-C9-P10 180°,1.89

### C[S@](=O)C(=O)Cc1cccs1

conformer,shape,relative energy (kcal/mol)
1,C1-S2-C4-O5 -71°; S2-C4-C6-C7 -82°; C4-C6-C7-C8 97°,0.00
2,C1-S2-C4-O5 -69°; S2-C4-C6-C7 -85°; C4-C6-C7-C8 93°,0.01
3,C1-S2-C4-O5 -50°; S2-C4-C6-C7 73°; C4-C6-C7-C8 -93°,0.28
4,C1-S2-C4-O5 -52°; S2-C4-C6-C7 78°; C4-C6-C7-C8 87°,1.07

### C[S@](=O)c1cc(O)[nH]n1

conformer,shape,relative energy (kcal/mol)
1,C1-S2-C4-C5 114°; C5-C6-O7-H14 -1°,0.00
2,C1-S2-C4-C5 129°; C5-C6-O7-H14 2°,0.01

### CO[C@H]1CCS[C@](N)(CC(=O)[C@@]2(O)CO2)[C@@H]1CCO

conformer,shape,relative energy (kcal/mol)
1,C1-O2-C3-C4 82°; S6-C7-N8-H28 54°; S6-C7-C9-C10 51°; C7-C9-C10-O11 52°; C9-C10-C12-O13 174°; O2 on C3 equatorial; N8 on C7 equatorial; C9 on C7 axial; C17 on C16 equatorial; hydrogen bond N8-H···O11 2.13 Å; hydrogen bond O13-H···O11 2.04 Å,0.00
2,C1-O2-C3-C4 86°; S6-C7-N8-H28 -66°; S6-C7-C9-C10 48°; C7-C9-C10-O11 66°; C9-C10-C12-O13 -5°; O2 on C3 equatorial; N8 on C7 equatorial; C9 on C7 axial; C17 on C16 equatorial; hydrogen bond N8-H···O11 2.14 Å; hydrogen bond O19-H···N8 1.89 Å,1.34
3,C1-O2-C3-C4 69°; S6-C7-N8-H28 -16°; S6-C7-C9-C10 171°; C7-C9-C10-O11 79°; C9-C10-C12-O13 82°; hydrogen bond N8-H···O2 1.99 Å; hydrogen bond O13-H···N8 1.83 Å; hydrogen bond O19-H···O11 1.88 Å,3.31
4,C1-O2-C3-C4 83°; S6-C7-N8-H28 68°; S6-C7-C9-C10 86°; C7-C9-C10-O11 111°; C9-C10-C12-O13 95°; O2 on C3 equatorial; N8 on C7 equatorial; C9 on C7 axial; C17 on C16 equatorial; hydrogen bond O13-H···N8 2.03 Å,5.74
5,C1-O2-C3-C4 67°; S6-C7-N8-H28 -28°; S6-C7-C9-C10 -179°; C7-C9-C10-O11 96°; C9-C10-C12-O13 78°; hydrogen bond N8-H···O2 2.16 Å; hydrogen bond O13-H···N8 1.79 Å,6.67

### C[C@]12CC[C@H](C(F)(F)F)[C@H]1NCS[C@@H]2CN

conformer,shape,relative energy (kcal/mol)
1,C4-C5-C6-F7 63°; S13-C14-C15-N16 74°; C14-C15-N16-H32 -177°; C1 on C2 axial; C3 on C2 equatorial; C5 on C10 axial; C15 on C14 equatorial,0.00
2,C4-C5-C6-F7 63°; S13-C14-C15-N16 68°; C14-C15-N16-H32 -56°; C1 on C2 axial; C3 on C2 equatorial; C5 on C10 axial; C15 on C14 equatorial,0.27
3,C4-C5-C6-F7 -177°; S13-C14-C15-N16 -40°; C14-C15-N16-H32 -52°; C1 on C2 axial; C3 on C2 equatorial; C5 on C10 axial; C15 on C14 equatorial,2.11
4,C4-C5-C6-F7 62°; S13-C14-C15-N16 69°; C14-C15-N16-H32 -58°,2.42
5,C4-C5-C6-F7 59°; S13-C14-C15-N16 174°; C14-C15-N16-H32 -161°,2.98